## Computed geometry (gas phase, Å, at the energy minimum)

### CO[C@@H]1S[C@](C)(C(C)(C)C)O[C@@H]2CC[C@](C)(C(C)=O)C[C@@H]12, C17H30O3S

51
CO[C@@H]1S[C@](C)(C(C)(C)C)O[C@@H]2CC[C@](C)(C(C)=O)C[C@@H]12
C 1.73 2.57 3.20
S 1.53 -0.07 1.67
H -0.34 3.90 0.78
C 1.40 -1.11 0.16
H 0.78 0.82 -1.55
C -1.71 -1.79 -3.70
H -0.89 2.65 3.65
C 2.16 2.13 0.12
H -2.74 -1.83 -4.05
C 1.01 1.57 0.96
C 0.37 3.91 1.60
H -0.04 4.53 2.40
H -2.69 -2.42 0.47
H 3.08 -2.34 1.89
H 3.54 -2.59 0.19
C 0.62 2.50 2.14
H -1.25 -3.38 0.15
O -0.16 1.44 0.18
H -1.50 2.03 2.11
H 2.56 1.39 -0.57
H 0.46 -1.42 -2.53
H -1.23 -0.91 -4.13
H 1.87 1.61 3.69
C -2.30 -3.24 -0.13
C -0.18 -1.78 -1.71
H -1.09 0.93 -2.81
H 2.78 -3.90 1.11
H -1.85 1.67 -1.42
H -2.64 -0.53 -0.64
H 1.44 3.29 3.96
H -1.20 -2.67 -4.07
C -0.66 2.00 2.81
C -0.09 0.56 -0.94
C -2.32 -0.42 -1.68
H 2.98 2.44 0.76
H -0.69 -1.09 0.27
H -0.55 0.98 3.17
C -1.65 -1.73 -2.18
O -3.16 -3.58 -2.31
H 2.68 2.89 2.78
H -2.87 -4.14 0.08
H 1.82 2.98 -0.46
C 0.06 -0.89 -0.49
C -2.43 -2.92 -1.60
O 1.50 -2.45 0.54
C -1.36 0.76 -1.77
H 2.22 -0.86 -0.52
H 0.13 -2.80 -1.51
H -3.22 -0.24 -2.27
C 2.80 -2.83 0.96
H 1.29 4.39 1.26

Rotational constants (GHz): 0.475, 0.191, 0.163

### CO[C@@H]1S[C@@H](C)[C@@](NN)(OC)[C@@H]2NCCC[C@H]12, C11H23N3O2S

40
CO[C@@H]1S[C@@H](C)[C@@](NN)(OC)[C@@H]2NCCC[C@H]12
H 2.36 2.34 -1.73
H -2.17 -0.74 3.49
H 0.21 3.36 -0.60
H 2.79 0.77 -1.84
S 1.33 -1.78 -1.32
H -1.54 -1.10 -2.39
H -1.47 -2.51 1.84
C -0.70 -0.74 -2.97
H -0.42 -1.53 -3.66
O 1.33 -1.15 1.34
H -2.72 1.00 1.81
C -1.47 -0.51 2.68
H -2.72 -1.44 1.23
H 0.16 1.35 1.42
C 0.56 -1.79 0.34
C -1.69 0.90 2.17
H 3.02 -1.30 2.44
C 2.54 -1.84 1.63
C 0.50 -0.36 -2.11
O -0.21 1.82 -1.94
H -1.80 0.53 -0.55
H 3.20 -1.85 0.75
C -0.82 -1.17 0.29
H 1.72 0.53 0.29
C 0.24 0.77 -1.10
H 2.34 -2.87 1.94
H 1.26 0.02 -2.80
H -0.65 3.77 -2.11
C -0.83 0.35 -0.05
H -0.46 -0.60 3.09
H -1.56 1.64 2.97
C -1.67 -1.48 1.53
C -0.56 3.05 -1.31
H 0.48 -2.85 0.59
H -1.50 2.97 -0.77
H -1.02 0.13 -3.54
N -0.79 1.26 1.09
H -1.30 -1.68 -0.54
N 1.44 1.22 -0.40
N 2.58 1.52 -1.19

Rotational constants (GHz): 0.521, 0.451, 0.352

### CO[C@@H]1S[C@@H](C)[C@](NN)(OC)[C@H]2NCCC[C@H]12, C11H23N3O2S

40
CO[C@@H]1S[C@@H](C)[C@](NN)(OC)[C@H]2NCCC[C@H]12
C 0.21 2.26 -2.54
H -1.12 0.58 -2.72
H 1.95 0.11 3.25
H -1.23 0.48 -0.14
H 1.28 2.46 -2.52
H 1.70 -1.97 2.69
H 0.70 -1.86 -2.34
N 2.42 0.66 2.54
H 2.36 -0.32 0.82
S 0.95 -2.33 -0.05
H 0.34 -3.09 2.63
H 2.24 1.62 2.78
H -0.94 -1.58 1.18
H 0.15 -1.54 3.45
N 0.01 2.13 -0.06
C 0.20 -1.44 -1.45
H -1.82 1.72 1.61
C -0.16 0.69 -0.11
C 0.47 0.05 -1.36
H -2.11 0.03 2.11
H 1.00 2.32 0.12
C -1.54 -2.95 -1.95
C 0.61 -2.04 2.60
C -0.05 0.76 -2.62
O -0.15 0.73 2.34
C 0.13 -1.42 1.29
N 1.84 0.44 1.26
H -1.21 -3.69 -1.21
H -0.20 2.76 -3.42
H 1.55 0.19 -1.31
H -1.51 2.71 -1.34
C -0.42 2.81 -1.27
H -1.10 -3.19 -2.92
O -1.19 -1.64 -1.54
C -1.55 0.95 2.33
H -1.81 1.28 3.33
C 0.41 0.10 1.21
H -0.21 3.88 -1.16
H -2.62 -2.97 -2.03
H 0.44 0.33 -3.50

Rotational constants (GHz): 0.493, 0.454, 0.307

### CO[C@@H]1S[C@@H](C=O)C[C@@H]2C[C@H]2[C@@H]1C#N, C10H13NO2S

27
CO[C@@H]1S[C@@H](C=O)C[C@@H]2C[C@H]2[C@@H]1C#N
C 0.56 3.04 0.44
C -0.32 0.01 -1.67
H 1.42 3.36 1.03
H 2.11 1.14 0.98
O -0.70 -0.19 -4.03
C -0.32 -1.91 -0.16
H -0.28 3.70 0.62
N 0.52 0.40 4.07
H 0.70 -2.26 -0.25
C 1.13 0.76 0.68
H 1.54 -1.16 1.55
H -0.58 -2.04 -2.30
O 0.15 1.74 0.84
H -0.90 0.74 -1.09
H -1.33 -0.31 0.93
C -0.87 -1.41 -1.47
H -0.46 -3.19 1.63
C -1.00 -2.45 1.06
H -0.03 1.54 -3.25
H -1.96 -1.36 -1.46
H -2.08 -2.58 1.07
C 0.73 -0.43 1.59
C -0.53 -1.03 1.03
S 1.40 0.30 -1.08
C 0.61 0.04 2.97
C -0.35 0.49 -3.10
H 0.83 3.05 -0.62

Rotational constants (GHz): 0.956, 0.495, 0.369

### CO[C@@H]1S[C@@H](C=O)C[C@@H]2C[C@H]2[C@H]1C#N, C10H13NO2S

27
CO[C@@H]1S[C@@H](C=O)C[C@@H]2C[C@H]2[C@H]1C#N
O -1.64 -2.19 -0.67
H -0.59 -2.19 -2.38
C 1.02 0.37 2.41
H -1.29 0.08 -2.82
H 0.63 -1.05 0.32
H 2.40 -2.52 0.16
C 2.88 -1.76 -0.47
H -2.16 1.65 -1.23
H 3.96 -1.87 -0.42
C 0.99 0.95 1.07
C -1.08 -0.13 -1.77
C -1.58 1.76 1.57
S 0.70 0.32 -1.67
C -1.12 -1.63 -1.60
C -0.34 1.60 0.75
H -0.24 2.34 -0.03
H 1.81 1.66 0.99
H -3.02 0.15 -0.90
N 0.98 -0.11 3.47
H -2.16 2.65 1.38
H -1.57 1.44 2.60
C -2.05 0.64 -0.85
C -1.50 0.67 0.54
H 2.54 -1.88 -1.50
C 1.22 -0.17 0.04
O 2.58 -0.46 0.02
H -1.38 -0.31 0.99

Rotational constants (GHz): 0.717, 0.649, 0.460

### CO[C@@H]1S[C@H](C=O)C[C@@H]2C[C@@H]2[C@@H]1C#N, C10H13NO2S

27
CO[C@@H]1S[C@H](C=O)C[C@@H]2C[C@@H]2[C@@H]1C#N
H 1.89 1.77 0.22
C -1.07 3.23 -1.40
C -2.67 -1.88 -0.10
H 2.40 -0.19 -0.95
S -1.62 0.55 0.13
C 1.17 0.97 0.40
C 1.13 -1.68 0.05
H 0.12 0.99 -1.47
H 2.14 -1.21 1.95
H -0.46 -2.91 0.75
H -0.29 -1.41 1.65
O -2.87 -2.87 0.54
H 1.32 -2.32 -0.81
O -0.22 2.71 -0.39
C -1.32 -1.21 -0.22
H -1.04 4.31 -1.28
C 2.33 -1.37 0.90
N 0.72 1.02 2.98
C -0.24 -1.84 0.65
H 3.27 -1.84 0.67
C -0.06 1.32 -0.44
H -3.49 -1.38 -0.66
C 1.81 -0.33 -0.05
H -1.05 -1.28 -1.29
H -2.09 2.87 -1.29
C 0.89 1.01 1.84
H -0.69 2.96 -2.39

Rotational constants (GHz): 0.731, 0.577, 0.409